## Geometry (computed, gas phase, Å, at the energy minimum)

### COc1ccc2cc(N(C)C)oc2c1, C11H13NO2

27
COc1ccc2cc(N(C)C)oc2c1
C -2.296 -3.680 1.722
O -0.928 -3.509 2.024
C -0.306 -2.436 1.458
C 1.060 -2.309 1.760
C 1.816 -1.271 1.246
C 1.201 -0.335 0.410
C 1.603 0.861 -0.291
C 0.489 1.303 -0.932
N 0.266 2.335 -1.814
C 1.427 3.175 -2.022
C -0.966 3.085 -1.611
O -0.598 0.502 -0.688
C -0.154 -0.496 0.136
C -0.948 -1.517 0.633
H -2.607 -4.584 2.236
H -2.890 -2.837 2.080
H -2.452 -3.800 0.648
H 1.502 -3.051 2.408
H 2.866 -1.193 1.492
H 2.574 1.323 -0.305
H 1.710 3.726 -1.116
H 1.202 3.891 -2.809
H 2.268 2.563 -2.338
H -1.800 2.400 -1.509
H -1.134 3.717 -2.480
H -0.914 3.719 -0.717
H -1.994 -1.580 0.378

Rotational constants (GHz): 1.874, 0.358, 0.305

### COc1ccc2cc(O)oc2c1, C9H8O3

20
COc1ccc2cc(O)oc2c1
C -2.549 1.636 -1.708
O -1.799 2.083 -0.599
C -0.848 1.232 -0.122
C -0.119 1.706 0.981
C 0.876 0.946 1.569
C 1.156 -0.320 1.049
C 2.076 -1.392 1.356
C 1.810 -2.348 0.443
O 2.353 -3.554 0.252
O 0.814 -2.009 -0.426
C 0.412 -0.751 -0.045
C -0.591 -0.024 -0.665
H -3.102 0.725 -1.471
H -3.248 2.433 -1.940
H -1.907 1.454 -2.572
H -0.362 2.689 1.357
H 1.423 1.333 2.417
H 2.816 -1.447 2.133
H 1.915 -3.966 -0.498
H -1.126 -0.425 -1.510

Rotational constants (GHz): 2.476, 0.567, 0.463

### COc1ccc2cc(OC)oc2c1, C10H10O3

23
COc1ccc2cc(OC)oc2c1
C -3.107 -0.343 2.851
O -2.649 0.860 2.270
C -1.636 0.755 1.365
C -1.214 1.967 0.796
C -0.193 2.008 -0.137
C 0.425 0.813 -0.515
C 1.486 0.427 -1.417
C 1.572 -0.920 -1.292
O 2.339 -1.856 -1.842
C 3.299 -1.337 -2.752
O 0.681 -1.439 -0.409
C -0.025 -0.366 0.070
C -1.042 -0.452 1.007
H -3.499 -1.023 2.092
H -3.902 -0.065 3.533
H -2.310 -0.843 3.406
H -1.713 2.871 1.113
H 0.114 2.954 -0.562
H 2.083 1.055 -2.052
H 3.966 -0.640 -2.244
H 2.804 -0.832 -3.582
H 3.860 -2.189 -3.117
H -1.337 -1.404 1.416

Rotational constants (GHz): 2.451, 0.417, 0.358

### COc1ccc2cc(S)oc2c1, C9H8O2S

20
COc1ccc2cc(S)oc2c1
C 0.058 -3.589 0.906
O -0.849 -2.537 0.644
C -0.323 -1.315 0.361
C 1.057 -1.056 0.309
C 1.531 0.215 0.010
C 0.618 1.237 -0.236
C 0.690 2.631 -0.589
C -0.591 3.059 -0.692
S -1.221 4.656 -0.962
O -1.495 2.050 -0.432
C -0.748 0.941 -0.169
C -1.256 -0.309 0.120
H -0.552 -4.464 1.106
H 0.676 -3.371 1.778
H 0.699 -3.783 0.045
H 1.765 -1.847 0.499
H 2.596 0.397 -0.030
H 1.563 3.236 -0.758
H -1.906 4.362 -2.075
H -2.314 -0.515 0.164

Rotational constants (GHz): 3.134, 0.385, 0.345

### CS(=O)(=O)c1cc2ccc(Br)cc2o1, C9H7BrO3S

21
CS(=O)(=O)c1cc2ccc(Br)cc2o1
C -2.245 -1.056 2.566
S -2.463 -1.356 0.844
O -3.626 -0.658 0.391
O -2.302 -2.756 0.614
C -1.104 -0.512 0.128
C -1.101 0.554 -0.704
C 0.285 0.796 -1.001
C 0.990 1.720 -1.779
C 2.371 1.640 -1.810
C 3.041 0.651 -1.074
Br 4.925 0.593 -1.154
C 2.379 -0.283 -0.295
C 0.997 -0.173 -0.289
O 0.150 -0.982 0.407
H -2.331 0.011 2.752
H -3.040 -1.602 3.069
H -1.273 -1.440 2.865
H -1.974 1.077 -1.050
H 0.474 2.482 -2.346
H 2.947 2.337 -2.399
H 2.901 -1.043 0.265

Rotational constants (GHz): 1.625, 0.172, 0.161

### CS(=O)(=O)c1cc2ccc(C#N)cc2o1, C10H7NO3S

22
CS(=O)(=O)c1cc2ccc(C#N)cc2o1
C -1.345 3.343 1.139
S -1.293 1.910 2.161
O -2.627 1.532 2.511
O -0.291 2.109 3.158
C -0.732 0.665 1.057
C -1.363 -0.458 0.644
C -0.414 -1.133 -0.199
C -0.410 -2.325 -0.932
C 0.727 -2.650 -1.647
C 1.854 -1.803 -1.640
C 3.013 -2.181 -2.396
N 3.946 -2.488 -3.010
C 1.875 -0.612 -0.919
C 0.722 -0.318 -0.214
O 0.533 0.789 0.557
H -2.069 3.187 0.345
H -1.653 4.161 1.788
H -0.349 3.526 0.746
H -2.360 -0.752 0.921
H -1.270 -2.978 -0.939
H 0.768 -3.561 -2.224
H 2.739 0.034 -0.908

Rotational constants (GHz): 1.733, 0.259, 0.238